# Calculated reaction enthalpies from bond strengths (gas phase, 298.15 K, bond dissociation enthalpies in kJ/mol, machine-learned potential, ±2 kJ/mol)

ON=Cc1ccoc1 + chlorine, ClCl -> ON=Cc1ccoc1Cl + hydrogen chloride, Cl; broken C-H in ON=Cc1ccoc1 503.0, Cl-Cl in chlorine, ClCl 242.0; formed C-Cl in ON=Cc1ccoc1Cl 425.3, H-Cl in hydrogen chloride, Cl 431.1; ΔH 745.0 - 856.4 = -111.4 kJ/mol